## Enthalpies of homolysis (computed, gas phase, 298.15 K, ±0.02 eV)

### COC(=O)N1CCN(C2CC2)CC1

bond,radicals formed,enthalpy of homolysis (eV)
C-O,[CH3] (methyl radical) + [O]C(=O)N1CCN(C2CC2)CC1,3.691
C-O,C[O] (methoxy radical) + O=[C]N1CCN(C2CC2)CC1,4.242
C-N,CO[C]=O + C1CN(C2CC2)CC[N]1,4.237
C-N,COC(=O)N1CC[N]CC1 + [CH]1CC1,3.998
C-H,[CH2]OC(=O)N1CCN(C2CC2)CC1 + [H] (hydrogen atom),4.299
C-H,COC(=O)N1[CH]CN(C2CC2)CC1 + [H] (hydrogen atom),4.104
C-H,COC(=O)N1C[CH]N(C2CC2)CC1 + [H] (hydrogen atom),4.061
C-H,COC(=O)N1CCN([C]2CC2)CC1 + [H] (hydrogen atom),4.337
C-H,COC(=O)N1CCN(C2[CH]C2)CC1 + [H] (hydrogen atom),4.751

### C=NC(=O)C[SiH3]

bond,radicals formed,enthalpy of homolysis (eV)
C-N,C=[N] + O=[C]C[SiH3],3.189
C-C,C=N[C]=O + [CH2][SiH3],3.006
C-Si,[CH2]C(=O)N=C + [SiH3],3.579
C-H,[CH]=NC(=O)C[SiH3] + [H] (hydrogen atom),4.261
C-H,C=NC(=O)[CH][SiH3] + [H] (hydrogen atom),4.125
Si-H,C=NC(=O)C[SiH2] + [H] (hydrogen atom),4.031

### CSc1ccnc(SC)c1

bond,radicals formed,enthalpy of homolysis (eV)
C-S,[CH3] (methyl radical) + CSc1cc([S])ccn1,3.113
C-S,C[S] + CSc1c[c]ccn1,3.781
C-S,CSc1c[c]ncc1 + C[S],3.663
C-S,CSc1ccnc([S])c1 + [CH3] (methyl radical),3.217
C-H,[CH2]Sc1ccnc(SC)c1 + [H] (hydrogen atom),4.116
C-H,CSc1[c]cnc(SC)c1 + [H] (hydrogen atom),4.947
C-H,CSc1c[c]nc(SC)c1 + [H] (hydrogen atom),4.674
C-H,[CH2]Sc1cc(SC)ccn1 + [H] (hydrogen atom),4.106
C-H,CSc1[c]c(SC)ncc1 + [H] (hydrogen atom),4.902

### CC(C)C=CC(C=O)CC#N

bond,radicals formed,enthalpy of homolysis (eV)
C-C,[CH3] (methyl radical) + C[CH]C=CC(C=O)CC#N,3.241
C-C,C[CH]C (isopropyl radical) + [CH]=CC(C=O)CC#N,4.378
C-C,[CH]=CC(C)C + N#CC[CH]C=O,4.064
C-C,CC(C)C=C[CH]CC#N + [CH]=O (formyl radical),3.014
C-C,CC(C)C=C[CH]C=O + [CH2]C#N,2.703
C-C,[CH2]C(C=O)C=CC(C)C + [C]#N,5.265
C-H,[CH2]C(C)C=CC(C=O)CC#N + [H] (hydrogen atom),4.428
C-H,C[C](C)C=CC(C=O)CC#N + [H] (hydrogen atom),3.593
C-H,CC(C)[C]=CC(C=O)CC#N + [H] (hydrogen atom),4.711
C-H,CC(C)C=[C]C(C=O)CC#N + [H] (hydrogen atom),4.745
C-H,CC(C)C=C[C](C=O)CC#N + [H] (hydrogen atom),3.381
C-H,CC(C)C=CC([C]=O)CC#N + [H] (hydrogen atom),3.938
C-H,CC(C)C=CC([CH]C#N)C=O + [H] (hydrogen atom),4.072